Distorted molecules, computed positions (Å) and forces (meV/Å, ±9). Atoms in the order of the SMILES, hydrogens last

CC(=O)NCOC(=N)CC1CCC1:

Energy above the relaxed shape: 767 meV

atom,x (Å),y (Å),z (Å),Fx (meV/Å),Fy (meV/Å),Fz (meV/Å)
C1,2.023,-1.900,1.716,-216,-3792,1770
C2,1.332,-2.089,0.444,369,911,-1697
O3,0.432,-2.860,0.231,-738,-798,320
N4,1.835,-1.310,-0.569,-2104,-2241,-1939
C5,1.175,-1.263,-1.878,24,-2133,1098
O6,0.019,-0.487,-1.849,-354,1899,-25
C7,0.254,0.866,-1.671,-3457,-1064,267
N8,1.388,1.323,-1.575,3191,2152,127
C9,-1.039,1.632,-1.481,-317,-673,-604
C10,-1.687,1.419,-0.115,334,2335,103
C11,-0.829,1.608,1.159,1278,-73,12
C12,-1.664,0.509,1.853,-1038,1086,-1664
C13,-2.081,0.079,0.382,-3236,-578,1974
H14,2.452,-0.992,1.863,1119,2753,224
H15,2.837,-2.671,1.832,-743,674,-319
H16,1.325,-2.129,2.533,163,212,-236
H17,2.394,-0.561,-0.402,1850,2328,822
H18,1.873,-0.919,-2.613,367,309,-285
H19,0.787,-2.279,-2.137,610,823,341
H20,1.385,2.364,-1.451,-107,-1439,-124
H21,-1.740,1.259,-2.239,49,217,35
H22,-0.868,2.700,-1.664,70,-287,78
H23,-2.517,2.165,-0.026,342,-773,-216
H24,-0.756,2.610,1.616,-47,-454,-203
H25,0.198,1.213,0.970,-579,396,166
H26,-1.164,-0.208,2.450,367,-578,645
H27,-2.516,0.982,2.357,211,-398,95
H28,-3.179,-0.223,0.276,1429,411,-29
H29,-1.505,-0.724,0.060,1165,-1225,-735

Bond to hydrogen, length, relaxed length, force on H away from its neighbour:
C1–H14 1.015 1.088 2968
C1–H15 1.127 1.089 -1030
C1–H16 1.099 1.086 -323
N4–H17 0.949 1.006 3070
C5–H18 1.070 1.086 534
C5–H19 1.118 1.083 -1039
N8–H20 1.048 1.013 -1443
C9–H21 1.098 1.091 -129
C9–H22 1.097 1.091 -282
C10–H23 1.120 1.092 -786
C11–H24 1.104 1.089 -499
C11–H25 1.116 1.091 -701
C12–H26 1.059 1.088 929
C12–H27 1.097 1.089 -292
C13–H28 1.144 1.087 -1478
C13–H29 1.039 1.087 1820

CC(C)(C)[C@@H]1C(=O)N[C@@H]1C(C)(C)C:

Energy above the relaxed shape: 1639 meV

atom,x (Å),y (Å),z (Å),Fx (meV/Å),Fy (meV/Å),Fz (meV/Å)
C1,-0.837,1.289,1.760,-601,-1183,-2824
C2,-1.342,-0.076,1.203,-520,-231,242
C3,-2.866,-0.271,1.583,2225,6577,-1319
C4,-0.598,-1.213,1.892,-1805,-725,2509
C5,-1.332,-0.174,-0.323,3976,-1938,264
C6,-1.329,-1.634,-0.871,-2708,152,775
O7,-2.174,-2.497,-0.762,553,-49,-223
N8,-0.157,-1.575,-1.515,1970,1674,-1471
C9,0.019,-0.079,-1.297,-1249,-518,1296
C10,1.437,0.420,-1.005,-210,1033,-3560
C11,2.232,0.031,-2.302,-333,-1896,-1309
C12,1.435,1.965,-0.983,1,-643,2458
C13,2.151,-0.149,0.105,470,-2556,2301
H14,-1.361,2.070,1.175,729,-18,424
H15,0.245,1.314,1.740,42,456,-233
H16,-1.151,1.305,2.738,-684,402,2385
H17,-3.452,0.667,1.113,956,-2252,1279
H18,-3.153,-1.133,1.223,-1892,-4276,-2034
H19,-2.870,-0.285,2.616,-596,243,2172
H20,-0.718,-1.088,3.047,188,-128,-1845
H21,-1.012,-2.224,1.682,15,731,-77
H22,0.430,-1.285,1.725,1581,211,-458
H23,-2.095,0.429,-0.673,-1521,1085,-1137
H24,0.152,-2.031,-2.397,-689,130,1293
H25,-0.342,0.510,-2.129,38,-101,-595
H26,3.232,0.451,-2.304,95,178,129
H27,2.384,-1.120,-2.437,-303,1815,643
H28,1.741,0.316,-3.278,270,110,1129
H29,0.983,2.340,-1.852,-393,673,-1282
H30,0.837,2.325,-0.106,465,-221,-711
H31,2.457,2.349,-0.840,-335,-123,-293
H32,1.773,0.226,1.040,-68,160,480
H33,1.977,-1.270,0.141,413,1162,-88
H34,3.227,0.031,0.114,-77,67,-318

Bond to hydrogen, length, relaxed length, force on H away from its neighbour:
C1–H14 1.108 1.091 -582
C1–H15 1.082 1.088 57
C1–H16 1.027 1.092 2486
C3–H17 1.202 1.091 -2724
C3–H18 0.977 1.089 5077
C3–H19 1.033 1.092 2171
C4–H20 1.168 1.091 -1858
C4–H21 1.112 1.091 -655
C4–H22 1.044 1.085 1616
C5–H23 1.034 1.092 2141
N8–H24 1.040 1.009 -1358
C9–H25 1.081 1.096 390
C11–H26 1.085 1.090 156
C11–H27 1.169 1.091 -1901
C11–H28 1.129 1.091 -1066
C12–H29 1.049 1.090 1472
C12–H30 1.121 1.088 -875
C12–H31 1.101 1.092 -392
C13–H32 1.076 1.086 497
C13–H33 1.135 1.090 -1214
C13–H34 1.091 1.091 -68